Enthalpies of isomers, computed (gas phase, 298.15 K, ±1.4 kJ/mol):

**C7H8SSi**

| isomer | ΔH relative to the lowest isomer listed (kJ/mol) |
| --- | --- |
| C#C[SiH2]Cc1cccs1 | 0.0 |
| [SiH3]C#CCc1cccs1 | 24.2 |
| C#CCc1ccc([SiH3])s1 | 48.5 |
| [SiH3]C1=C[C@@H]1c1cccs1 | 105.3 |
| [SiH3][C@@H]1C=C1c1cccs1 | 117.3 |

**C9H11N5O2**

| isomer | ΔH relative to the lowest isomer listed (kJ/mol) |
| --- | --- |
| N#C[C@@H]1CCC[C@]1(O)NC(=O)c1ncn[nH]1 | 0.0 |
| N#C[C@@H]1CCC[C@@]1(O)NC(=O)c1ncn[nH]1 | 5.3 |